# Conformers, computed (gas phase, atoms numbered as in the SMILES, hydrogens last, ±0.4 kJ/mol)

## CC#CCC(=O)N=[N+]=[N-]

| conformer | shape | energy above the lowest (kJ/mol) |
| --- | --- | --- |
| 1 | C3-C4-C5-O6 -1°; C4-C5-N7-N8 180° | 0.00 |
| 2 | C3-C4-C5-O6 0°; C4-C5-N7-N8 180° | 0.05 |
| 3 | C3-C4-C5-O6 113°; C4-C5-N7-N8 178° | 0.96 |

## CN(C)c1cccc2cc(C#N)[nH]c12

| conformer | shape | energy above the lowest (kJ/mol) |
| --- | --- | --- |
| 1 | C1-N2-C4-C5 -18° | 0.00 |
| 2 | C1-N2-C4-C5 -75° | 18.34 |